Deprotonation enthalpies (computed, isolated molecules, 298.15 K, ±0.03 eV):

NC(=O)c1nc(C(O)OCB(O)O)ns1

ion formed: atom; deprotonation enthalpy (eV)
[NH-]C(=O)c1nc(C(O)OCB(O)O)ns1: N; 14.804
NC(=O)c1nc(C([O-])OCB(O)O)ns1: O; 14.977
NC(=O)c1nc(C(O)OCB([O-])O)ns1: O; 15.433

NC(=O)c1nc(Cc2cccc3nc(F)cnc23)cs1

[NH-]C(=O)c1nc(Cc2cccc3nc(F)cnc23)cs1: N; 15.231

NC(=O)c1nccnn1

[NH-]C(=O)c1nccnn1: N; 15.513

NC(=O)c1ncncc1C(O)c1ccc2onnc2c1

[NH-]C(=O)c1ncncc1C(O)c1ccc2onnc2c1: N; 14.704
NC(=O)c1ncncc1C([O-])c1ccc2onnc2c1: O; 15.193

NC(=O)c1ncsc1C(=O)Nc1ccccc1

NC(=O)c1ncsc1C(=O)[N-]c1ccccc1: N; 14.630
[NH-]C(=O)c1ncsc1C(=O)Nc1ccccc1: N; 14.815

NC(=O)c1nncc(NC(=O)c2ncnc(C=O)n2)n1

NC(=O)c1nncc([N-]C(=O)c2ncnc(C=O)n2)n1: N; 13.974
[NH-]C(=O)c1nncc(NC(=O)c2ncnc(C=O)n2)n1: N; 15.043